Conformers, computed (gas phase, atoms numbered as in the SMILES, hydrogens last, ±0.004 eV)

CN(C)[C@@H](N)C(=O)OCCl:

conformer: shape | relative energy (eV)
- 1: C1-N2-C4-N5 -69°; N2-C4-N5-H18 -39°; N2-C4-C6-O7 -90°; C4-C6-O8-C9 -172°; C6-O8-C9-Cl10 85° | 0.000
- 2: C1-N2-C4-N5 -68°; N2-C4-N5-H18 -47°; N2-C4-C6-O7 83°; C4-C6-O8-C9 175°; C6-O8-C9-Cl10 -85° | 0.046
- 3: C1-N2-C4-N5 73°; N2-C4-N5-H18 -51°; N2-C4-C6-O7 -95°; C4-C6-O8-C9 -173°; C6-O8-C9-Cl10 83° | 0.063
- 4: C1-N2-C4-N5 -69°; N2-C4-N5-H18 82°; N2-C4-C6-O7 -93°; C4-C6-O8-C9 -174°; C6-O8-C9-Cl10 167° | 0.093

CN(C)[C@@H](N)C(=O)OCS(C)(=O)=O:

- 1: C1-N2-C4-N5 -56°; N2-C4-N5-H21 -151°; N2-C4-C6-O7 -113°; C4-C6-O8-C9 -168°; C6-O8-C9-S10 94° | 0.000
- 2: C1-N2-C4-N5 -70°; N2-C4-N5-H21 -71°; N2-C4-C6-O7 -129°; C4-C6-O8-C9 179°; C6-O8-C9-S10 94° | 0.048
- 3: C1-N2-C4-N5 -177°; N2-C4-N5-H21 62°; N2-C4-C6-O7 -42°; C4-C6-O8-C9 166°; C6-O8-C9-S10 -75° | 0.066
- 4: C1-N2-C4-N5 -70°; N2-C4-N5-H21 -72°; N2-C4-C6-O7 -129°; C4-C6-O8-C9 176°; C6-O8-C9-S10 -76° | 0.089
- 5: C1-N2-C4-N5 -61°; N2-C4-N5-H21 -67°; N2-C4-C6-O7 102°; C4-C6-O8-C9 -157°; C6-O8-C9-S10 97° | 0.092

CN(C)[C@@H](N)C(=O)OCc1ccccc1:

- 1: C1-N2-C4-N5 163°; N2-C4-N5-H23 -39°; N2-C4-C6-O7 -89°; C4-C6-O8-C9 -171°; C6-O8-C9-C10 85° | 0.000
- 2: C1-N2-C4-N5 -55°; N2-C4-N5-H23 -48°; N2-C4-C6-O7 -98°; C4-C6-O8-C9 -168°; C6-O8-C9-C10 73° | 0.075
- 3: C1-N2-C4-N5 161°; N2-C4-N5-H23 84°; N2-C4-C6-O7 -93°; C4-C6-O8-C9 -175°; C6-O8-C9-C10 176° | 0.076
- 4: C1-N2-C4-N5 -53°; N2-C4-N5-H23 91°; N2-C4-C6-O7 -99°; C4-C6-O8-C9 -178°; C6-O8-C9-C10 -90° | 0.081
- 5: C1-N2-C4-N5 -64°; N2-C4-N5-H23 -62°; N2-C4-C6-O7 11°; C4-C6-O8-C9 179°; C6-O8-C9-C10 -87° | 0.120

CN(C)COC(=O)[C@@H](N)C#N:

- 1: C1-N2-C4-O5 68°; N2-C4-O5-C6 -98°; C4-O5-C6-O7 -8°; O5-C6-C8-N9 161°; C6-C8-N9-H21 41° | 0.000
- 2: C1-N2-C4-O5 -65°; N2-C4-O5-C6 -174°; C4-O5-C6-O7 -4°; O5-C6-C8-N9 159°; C6-C8-N9-H21 162° | 0.037
- 3: C1-N2-C4-O5 -66°; N2-C4-O5-C6 -171°; C4-O5-C6-O7 -5°; O5-C6-C8-N9 177°; C6-C8-N9-H21 57° | 0.051
- 4: C1-N2-C4-O5 -66°; N2-C4-O5-C6 -177°; C4-O5-C6-O7 -2°; O5-C6-C8-N9 -161°; C6-C8-N9-H21 -153° | 0.078
- 5: C1-N2-C4-O5 -65°; N2-C4-O5-C6 -177°; C4-O5-C6-O7 0°; O5-C6-C8-N9 -49°; C6-C8-N9-H21 61° | 0.089

CN(C)COC(=O)[C@@H](N)C(N)=O:

- 1: C1-N2-C4-O5 -59°; N2-C4-O5-C6 -95°; C4-O5-C6-O7 -8°; O5-C6-C8-N9 148°; C6-C8-N9-H22 34° | 0.000
- 2: C1-N2-C4-O5 60°; N2-C4-O5-C6 96°; C4-O5-C6-O7 8°; O5-C6-C8-N9 -58°; C6-C8-N9-H22 -75° | 0.060
- 3: C1-N2-C4-O5 62°; N2-C4-O5-C6 103°; C4-O5-C6-O7 -6°; O5-C6-C8-N9 147°; C6-C8-N9-H22 -82° | 0.076
- 4: C1-N2-C4-O5 65°; N2-C4-O5-C6 176°; C4-O5-C6-O7 2°; O5-C6-C8-N9 24°; C6-C8-N9-H22 -77°; hydrogen bond N11-H···O7 1.94 Å | 0.142